Conformers, computed (gas phase, atoms numbered as in the SMILES, hydrogens last, ±0.4 kJ/mol)

O=[N+]([O-])/C=C(/O)CCCO:

conformer,shape,relative energy (kJ/mol)
1,O1-N2-C4-C5 14°; C4-C5-O6-H12 167°; C4-C5-C7-C8 -96°; C5-C7-C8-C9 -50°; C7-C8-C9-O10 -48°; hydrogen bond O6-H···O10 1.91 Å,0.00
2,O1-N2-C4-C5 4°; C4-C5-O6-H12 173°; C4-C5-C7-C8 -119°; C5-C7-C8-C9 -101°; C7-C8-C9-O10 60°; hydrogen bond O6-H···O10 1.75 Å,3.64
3,O1-N2-C4-C5 -168°; C4-C5-O6-H12 162°; C4-C5-C7-C8 -105°; C5-C7-C8-C9 -91°; C7-C8-C9-O10 58°; hydrogen bond O6-H···O10 1.80 Å,6.53

O=[N+]([O-])/C=C(\O)CCCO:

conformer,shape,relative energy (kJ/mol)
1,O1-N2-C4-C5 0°; C4-C5-O6-H12 1°; C4-C5-C7-C8 115°; C5-C7-C8-C9 -60°; C7-C8-C9-O10 -58°; hydrogen bond O6-H···O1 1.69 Å,0.00
2,O1-N2-C4-C5 -179°; C4-C5-O6-H12 0°; C4-C5-C7-C8 -113°; C5-C7-C8-C9 -179°; C7-C8-C9-O10 -60°; hydrogen bond O6-H···O3 1.69 Å,2.62
3,O1-N2-C4-C5 180°; C4-C5-O6-H12 0°; C4-C5-C7-C8 99°; C5-C7-C8-C9 54°; C7-C8-C9-O10 53°; hydrogen bond O6-H···O3 1.68 Å,2.77
4,O1-N2-C4-C5 0°; C4-C5-O6-H12 0°; C4-C5-C7-C8 -116°; C5-C7-C8-C9 178°; C7-C8-C9-O10 -60°; hydrogen bond O6-H···O1 1.69 Å,4.50
5,O1-N2-C4-C5 0°; C4-C5-O6-H12 0°; C4-C5-C7-C8 -2°; C5-C7-C8-C9 179°; C7-C8-C9-O10 -62°; hydrogen bond O6-H···O1 1.69 Å,5.79